Heats of reaction (calculated, gas phase, 298.15 K, ±3 kJ/mol)

{"reaction": "COc1nc(SC)co1 + chlorine, ClCl = CSc1coc(OCCl)n1 + hydrogen chloride, Cl", "type": "chlorination of a saturated carbon", "reaction_enthalpy_kj_per_mol": -117, "gibbs_energy_of_reaction_kj_per_mol": -114}
{"reaction": "COc1nc(SC)co1 + chlorine, ClCl = COc1nc(SC)c(Cl)o1 + hydrogen chloride, Cl", "type": "chlorination of the aromatic ring", "reaction_enthalpy_kj_per_mol": -105, "gibbs_energy_of_reaction_kj_per_mol": -103}
{"reaction": "COc1nc(SC)co1 + hydrogen peroxide, OO = COc1nc(S(C)=O)co1 + water, O", "type": "oxidation of the sulfur atom with hydrogen peroxide", "reaction_enthalpy_kj_per_mol": -205, "gibbs_energy_of_reaction_kj_per_mol": -198}
{"reaction": "COc1nc(SC)co1 + chlorine, ClCl = COc1nc(SCCl)co1 + hydrogen chloride, Cl", "type": "chlorination of a saturated carbon", "reaction_enthalpy_kj_per_mol": -114, "gibbs_energy_of_reaction_kj_per_mol": -110}
{"reaction": "COc1nc(SC)co1 + nitric acid, O[N+](=O)[O-] = COc1nc(SC)c([N+](=O)[O-])o1 + water, O", "type": "nitration of the aromatic ring with nitric acid", "reaction_enthalpy_kj_per_mol": -107, "gibbs_energy_of_reaction_kj_per_mol": -100}
{"reaction": "COc1nc([N+](=O)[O-])co1 + chlorine, ClCl = O=[N+]([O-])c1coc(OCCl)n1 + hydrogen chloride, Cl", "type": "chlorination of a saturated carbon", "reaction_enthalpy_kj_per_mol": -112, "gibbs_energy_of_reaction_kj_per_mol": -109}
{"reaction": "COc1nc([N+](=O)[O-])co1 + chlorine, ClCl = COc1nc([N+](=O)[O-])c(Cl)o1 + hydrogen chloride, Cl", "type": "chlorination of the aromatic ring", "reaction_enthalpy_kj_per_mol": -95, "gibbs_energy_of_reaction_kj_per_mol": -93}
{"reaction": "COc1nc([N+](=O)[O-])co1 + nitric acid, O[N+](=O)[O-] = COc1nc([N+](=O)[O-])c([N+](=O)[O-])o1 + water, O", "type": "nitration of the aromatic ring with nitric acid", "reaction_enthalpy_kj_per_mol": -58, "gibbs_energy_of_reaction_kj_per_mol": -53}
{"reaction": "COc1nc([N+](=O)[O-])co1 + 3 hydrogen, [H][H] = COc1nc(N)co1 + 2 water, O", "type": "reduction of the nitro group with hydrogen", "reaction_enthalpy_kj_per_mol": -477, "gibbs_energy_of_reaction_kj_per_mol": -464}